**Isomers (calculated, gas phase, 298.15 K, machine-learned potential, ±1.3 kJ/mol)**

C8H10N2S

isomer                          ΔH relative to the lowest isomer listed (kJ/mol)
c1n[nH]c2c1[C@@H]1CCC[C@H]1S2   40
c1n[nH]c2c1[C@@H]1CCC[C@@H]1S2  0

C7H10OS

isomer                    ΔH relative to the lowest isomer listed (kJ/mol)
C=CCC(=S)C[C@@H]1CO1      127
C=CC(C=C)O/C=C\S          117
C#CC[C@@H](CC=O)SC        102
C#C[C@@H]1CCC[C@@H](S)O1  94
C#CCCSCC(C)=O             75
SC1=CCC[C@@H]1[C@H]1CO1   54
C[S@@](=O)C1C=CCC=C1      44
C=C(/C=C/SC)C(C)=O        0